# Calculated reaction enthalpies from bond strengths (isolated molecules, 298.15 K, bond dissociation enthalpies in kcal/mol, ±0.6 kcal/mol)

C=Cc1nc2ccc([N+](=O)[O-])cc2[nH]1 + F (hydrogen fluoride) → O=[N+]([O-])c1ccc2nc(F)[nH]c2c1 + C=C (ethylene)
Broken: C-C in C=Cc1nc2ccc([N+](=O)[O-])cc2[nH]1 122.8, F-H in F (hydrogen fluoride) 136.3
Formed: C-F in O=[N+]([O-])c1ccc2nc(F)[nH]c2c1 130.1, C-H in C=C (ethylene) 110.5
ΔH = 259.1 - 240.6 = 18.5 kcal/mol